Conformers (calculated, gas phase, atoms numbered as in the SMILES, hydrogens last, ±0.004 eV):

C[C@@H]1C[C@H]1CCl

conformer: shape, ΔE (eV)
1: C3-C4-C5-Cl6 152°, 0.000
2: C3-C4-C5-Cl6 -83°, 0.009
3: C3-C4-C5-Cl6 37°, 0.052

CP(C)/C=N/Cc1ccc([N+](=O)[O-])cc1

1: C1-P2-C4-N5 23°; C4-N5-C6-C7 127°; N5-C6-C7-C8 28°; C9-C10-N11-O12 180°, 0.000
2: C1-P2-C4-N5 -23°; C4-N5-C6-C7 -126°; N5-C6-C7-C8 140°; C9-C10-N11-O12 180°, 0.000
3: C1-P2-C4-N5 23°; C4-N5-C6-C7 126°; N5-C6-C7-C8 -1°; C9-C10-N11-O12 0°, 0.006
4: C1-P2-C4-N5 -23°; C4-N5-C6-C7 124°; N5-C6-C7-C8 -140°; C9-C10-N11-O12 -180°, 0.011
5: C1-P2-C4-N5 -131°; C4-N5-C6-C7 119°; N5-C6-C7-C8 -21°; C9-C10-N11-O12 -180°, 0.014